## Calculated enthalpies of isomers (isolated molecules, 298.15 K, ±1.1 kJ/mol)

### C14H23NO2

{"isomer": "NC(=O)[C@@H]1CCC[C@@H]2CCCC[C@H]2[C@H](C=O)C1", "enthalpy_above_the_lowest_of_these_kj_per_mol": 13.2}
{"isomer": "NC(=O)[C@@H]1CCC[C@@H]2CCCC[C@@H]2[C@@H](C=O)C1", "enthalpy_above_the_lowest_of_these_kj_per_mol": 24.4}
{"isomer": "NC(=O)[C@@H]1CCC[C@@H]2CCCC[C@@H]2[C@H](C=O)C1", "enthalpy_above_the_lowest_of_these_kj_per_mol": 18.8}
{"isomer": "NC(=O)[C@@H]1CCC[C@@H]2CCCC[C@H]2[C@@H](C=O)C1", "enthalpy_above_the_lowest_of_these_kj_per_mol": 0.0}

### C10H16O4

{"isomer": "C=C[C@@H](COC)OC/C=C/C(=O)OC", "enthalpy_above_the_lowest_of_these_kj_per_mol": 0.0}
{"isomer": "C=C[C@@H](COC)OC/C=C\\C(=O)OC", "enthalpy_above_the_lowest_of_these_kj_per_mol": 0.7}